**Computed bonds broken and formed (gas phase, 298.15 K, bond dissociation enthalpies in kcal/mol, ±0.5 kcal/mol)**

COC(=O)CC(=O)NCSC + methane (C) → ethane (CC) + COC(=O)CC(=O)NCS: ΔH 1.2 kcal/mol
  broken: C-S in COC(=O)CC(=O)NCSC 74.9, C-H in methane (C) 104.7
  formed: C-C in ethane (CC) 90.0, S-H in COC(=O)CC(=O)NCS 88.4